# Computed bond strengths (gas phase, 298.15 K, machine-learned potential, ±2 kJ/mol)

## NC(=O)CNC(=O)CC=O

| bond | radicals formed | bond dissociation enthalpy (kJ/mol) |
| --- | --- | --- |
| N-H | [NH]C(=O)CNC(=O)CC=O + [H] | 481 |
| N-H | NC(=O)C[N]C(=O)CC=O + [H] | 459 |
| C-N | [NH2] + O=[C]CNC(=O)CC=O | 424 |
| C-N | [NH]CC(N)=O + O=[C]CC=O | 413 |
| C-N | [CH2]C(N)=O + [NH]C(=O)CC=O | 403 |
| C-H | NC(=O)CNC(=O)C[C]=O + [H] | 379 |
| C-H | NC(=O)CNC(=O)[CH]C=O + [H] | 378 |
| C-H | NC(=O)[CH]NC(=O)CC=O + [H] | 363 |
| C-C | NC(=O)CN[C]=O + [CH2]C=O | 344 |
| C-C | N[C]=O + [CH2]NC(=O)CC=O | 343 |
| C-C | [CH2]C(=O)NCC(N)=O + [CH]=O | 335 |

## CCCC(N)C(=O)NCC

| bond | radicals formed | bond dissociation enthalpy (kJ/mol) |
| --- | --- | --- |
| N-H | CCCC(N)C(=O)[N]CC + [H] | 457 |
| C-H | [CH2]CNC(=O)C(N)CCC + [H] | 428 |
| C-H | [CH2]CCC(N)C(=O)NCC + [H] | 426 |
| N-H | CCCC([NH])C(=O)NCC + [H] | 421 |
| C-H | CC[CH]C(N)C(=O)NCC + [H] | 412 |
| C-N | CCCC(N)[C]=O + CC[NH] | 409 |
| C-H | C[CH]CC(N)C(=O)NCC + [H] | 409 |
| C-N | CCCC(N)C([NH])=O + [CH2]C | 408 |
| C-H | C[CH]NC(=O)C(N)CCC + [H] | 387 |
| C-C | [CH2]C + [CH2]C(N)C(=O)NCC | 372 |
| C-C | [CH3] + [CH2]CC(N)C(=O)NCC | 371 |
| C-H | CCC[C](N)C(=O)NCC + [H] | 359 |
| C-C | [CH2]NC(=O)C(N)CCC + [CH3] | 347 |
| C-C | CCC[CH]N + CCN[C]=O | 347 |
| C-N | CCC[CH]C(=O)NCC + [NH2] | 345 |
| C-C | [CH2]CC + CCNC(=O)[CH]N | 325 |

## C=CS(C)(=O)=O

| bond | radicals formed | bond dissociation enthalpy (kJ/mol) |
| --- | --- | --- |
| C-H | C=[C]S(C)(=O)=O + [H] | 465 |
| C-H | [CH]=CS(C)(=O)=O + [H] | 465 |
| C-H | [CH2]S(=O)(=O)C=C + [H] | 436 |
| C-S | [CH]=C + C[S](=O)=O | 335 |
| C-S | C=C[S](=O)=O + [CH3] | 301 |

## N#CCC1CSCS1

| bond | radicals formed | bond dissociation enthalpy (kJ/mol) |
| --- | --- | --- |
| C-C | [C]#N + [CH2]C1CSCS1 | 503 |
| C-H | N#C[CH]C1CSCS1 + [H] | 396 |
| C-H | N#CC[C]1CSCS1 + [H] | 391 |
| C-H | N#CCC1[CH]SCS1 + [H] | 386 |
| C-H | N#CCC1CS[CH]S1 + [H] | 365 |
| C-C | [CH2]C#N + [CH]1CSCS1 | 316 |

## CN1CC(C(=O)O)CC1=O

| bond | radicals formed | bond dissociation enthalpy (kJ/mol) |
| --- | --- | --- |
| O-H | CN1CC(C([O])=O)CC1=O + [H] | 459 |
| C-O | CN1CC([C]=O)CC1=O + [OH] | 459 |
| C-H | CN1CC(C(=O)O)[CH]C1=O + [H] | 401 |
| C-N | [CH3] + O=C1CC(C(=O)O)C[N]1 | 393 |
| C-H | [CH2]N1CC(C(=O)O)CC1=O + [H] | 392 |
| C-H | CN1[CH]C(C(=O)O)CC1=O + [H] | 385 |
| C-H | CN1C[C](C(=O)O)CC1=O + [H] | 376 |
| C-C | CN1C[CH]CC1=O + O=[C]O | 374 |